# Conformers, computed (isolated molecules, atoms numbered as in the SMILES, hydrogens last, ±0.004 eV)

## C(=N\c1cccc2sncc12)/[C@H]1CCCNC1

conformer: shape, ΔE (eV)
- 1: C1-N2-C3-C4 -52°; N2-C1-C12-C13 -127°; C1 on C12 equatorial, 0.000
- 2: C1-N2-C3-C4 50°; N2-C1-C12-C13 -4°; C1 on C12 equatorial, 0.010
- 3: C1-N2-C3-C4 48°; N2-C1-C12-C13 125°; C1 on C12 equatorial, 0.039
- 4: C1-N2-C3-C4 -97°; N2-C1-C12-C13 -126°; C1 on C12 equatorial, 0.104
- 5: C1-N2-C3-C4 -48°; N2-C1-C12-C13 -21°, 0.268

## CC(=O)O[C@H](CCCl)[N+](=O)[O-]

- 1: C1-C2-O4-C5 -178°; C2-O4-C5-C6 -169°; O4-C5-C6-C7 60°; C5-C6-C7-Cl8 62°; O4-C5-N9-O10 11°, 0.000
- 2: C1-C2-O4-C5 -176°; C2-O4-C5-C6 -169°; O4-C5-C6-C7 -59°; C5-C6-C7-Cl8 178°; O4-C5-N9-O10 -171°, 0.032
- 3: C1-C2-O4-C5 -176°; C2-O4-C5-C6 -172°; O4-C5-C6-C7 171°; C5-C6-C7-Cl8 -65°; O4-C5-N9-O10 -163°, 0.034
- 4: C1-C2-O4-C5 -176°; C2-O4-C5-C6 -172°; O4-C5-C6-C7 176°; C5-C6-C7-Cl8 -174°; O4-C5-N9-O10 21°, 0.067
- 5: C1-C2-O4-C5 -172°; C2-O4-C5-C6 -161°; O4-C5-C6-C7 -44°; C5-C6-C7-Cl8 -69°; O4-C5-N9-O10 -3°, 0.084